## Computed electron affinities of radicals (isolated molecules, 298.15 K, ±2 kJ/mol)

| radical | anion | electron affinity (kJ/mol) |
| --- | --- | --- |
| CC(C)c1ncccc1C[O] | CC(C)c1ncccc1C[O-] | 230 |